Conformers (computed, gas phase, atoms numbered as in the SMILES, hydrogens last, from a machine-learned potential, ±0.4 kJ/mol):

COC/C=C\C(=O)CC1CC1:

| conformer | shape | energy above the lowest (kJ/mol) |
| --- | --- | --- |
| 1 | C1-O2-C3-C4 179°; O2-C3-C4-C5 179°; C4-C5-C6-O7 1°; C5-C6-C8-C9 174°; C6-C8-C9-C10 -88° | 0.0 |
| 2 | C1-O2-C3-C4 179°; O2-C3-C4-C5 -176°; C4-C5-C6-O7 -4°; C5-C6-C8-C9 -174°; C6-C8-C9-C10 157° | 0.1 |
| 3 | C1-O2-C3-C4 -180°; O2-C3-C4-C5 178°; C4-C5-C6-O7 1°; C5-C6-C8-C9 74°; C6-C8-C9-C10 -162° | 1.6 |
| 4 | C1-O2-C3-C4 180°; O2-C3-C4-C5 -172°; C4-C5-C6-O7 -7°; C5-C6-C8-C9 93°; C6-C8-C9-C10 43° | 5.4 |

COC/C=C\C(=O)CCc1ccccc1:

| conformer | shape | energy above the lowest (kJ/mol) |
| --- | --- | --- |
| 1 | C1-O2-C3-C4 -180°; O2-C3-C4-C5 180°; C4-C5-C6-O7 1°; C5-C6-C8-C9 165°; C6-C8-C9-C10 -75° | 0.0 |
| 2 | C1-O2-C3-C4 180°; O2-C3-C4-C5 -180°; C4-C5-C6-O7 -1°; C5-C6-C8-C9 179°; C6-C8-C9-C10 180° | 0.3 |
| 3 | C1-O2-C3-C4 179°; O2-C3-C4-C5 -174°; C4-C5-C6-O7 -9°; C5-C6-C8-C9 -116°; C6-C8-C9-C10 62° | 2.1 |
| 4 | C1-O2-C3-C4 75°; O2-C3-C4-C5 -153°; C4-C5-C6-O7 -24°; C5-C6-C8-C9 -129°; C6-C8-C9-C10 61° | 3.8 |